# Computed enthalpies of homolysis of SC1CCCO1 (isolated molecules, 298.15 K, ±1.8 kJ/mol)

bond: radicals formed; enthalpy of homolysis (kJ/mol)
- C-S: [SH] + [CH]1CCCO1; 298
- S-H: [S]C1CCCO1 + [H]; 367
- C-H: S[C]1CCCO1 + [H]; 385
- C-H: SC1[CH]CCO1 + [H]; 407
- C-H: SC1C[CH]CO1 + [H]; 410
- C-H: SC1CC[CH]O1 + [H]; 396